Bond lengths and angles, calculated (gas phase, atoms numbered as in the SMILES, hydrogens last)

CS(=O)(=O)C[C@@](N)(O)C1CC1:

bond     length (Å)
C1-S2    1.764
S2=O3    1.432
S2=O4    1.446
S2-C5    1.781
C5-C6    1.537
C6-N7    1.453
C6-O8    1.415
C6-C9    1.510
C9-C10   1.502
C10-C11  1.505
C11-C9   1.498

angle      value (degrees)
C1-S2-O3   108.1
C1-S2-O4   107.7
C1-S2-C5   104.8
O3-S2-O4   119.4
O3-S2-C5   108.5
O4-S2-C5   107.5
S2-C5-C6   114.9
C5-C6-N7   110.0
C5-C6-O8   109.5
C5-C6-C9   107.9
N7-C6-O8   113.5
N7-C6-C9   108.2
O8-C6-C9   107.6
C6-C9-C10  119.6

CS(=O)(=O)C[C@@](N)(O)C=O:

bond    length (Å)
C1-S2   1.761
S2=O3   1.432
S2=O4   1.437
S2-C5   1.787
C5-C6   1.531
C6-N7   1.435
C6-O8   1.410
C6-C9   1.530
C9=O10  1.206

angle      value (degrees)
C1-S2-O3   108.2
C1-S2-O4   108.1
C1-S2-C5   105.8
O3-S2-O4   119.7
O3-S2-C5   105.8
O4-S2-C5   108.3
S2-C5-C6   116.8
C5-C6-N7   110.4
C5-C6-O8   109.8
C5-C6-C9   107.0
N7-C6-O8   115.1
N7-C6-C9   105.9
O8-C6-C9   108.1
C6-C9-O10  121.7

CS(=O)(=O)C[C@@](N)(O)CCl:

bond     length (Å)
C1-S2    1.761
S2=O3    1.443
S2=O4    1.432
S2-C5    1.783
C5-C6    1.533
C6-N7    1.455
C6-O8    1.397
C6-C9    1.532
C9-Cl10  1.782

angle       value (degrees)
C1-S2-O3    107.9
C1-S2-O4    108.1
C1-S2-C5    106.5
O3-S2-O4    119.3
O3-S2-C5    107.8
O4-S2-C5    106.7
S2-C5-C6    115.9
C5-C6-N7    109.5
C5-C6-O8    112.1
C5-C6-C9    109.4
N7-C6-O8    109.2
N7-C6-C9    113.8
O8-C6-C9    102.8
C6-C9-Cl10  112.0

CS(=O)(=O)C[C@@](N)(O)Cl:

bond    length (Å)
C1-S2   1.762
S2=O3   1.438
S2=O4   1.432
S2-C5   1.789
C5-C6   1.527
C6-N7   1.429
C6-O8   1.379
C6-Cl9  1.826

angle      value (degrees)
C1-S2-O3   108.2
C1-S2-O4   108.1
C1-S2-C5   105.4
O3-S2-O4   119.7
O3-S2-C5   108.5
O4-S2-C5   106.0
S2-C5-C6   115.5
C5-C6-N7   117.9
C5-C6-O8   107.5
C5-C6-Cl9  105.1
N7-C6-O8   109.7
N7-C6-Cl9  106.2
O8-C6-Cl9  110.3